Bond lengths and angles (calculated, isolated molecules, atoms numbered as in the SMILES, hydrogens last)

NCC(=O)OC(=O)CCF:

{"bond": "N1-C2", "length_angstrom": 1.441}
{"bond": "C2-C3", "length_angstrom": 1.511}
{"bond": "C3=O4", "length_angstrom": 1.190}
{"bond": "C3-O5", "length_angstrom": 1.390}
{"bond": "O5-C6", "length_angstrom": 1.381}
{"bond": "C6=O7", "length_angstrom": 1.193}
{"bond": "C6-C8", "length_angstrom": 1.498}
{"bond": "C8-C9", "length_angstrom": 1.511}
{"bond": "C9-F10", "length_angstrom": 1.386}

{"angle": "N1-C2-C3", "value_degrees": 115.3}
{"angle": "C2-C3-O4", "value_degrees": 126.9}
{"angle": "C2-C3-O5", "value_degrees": 109.7}
{"angle": "O4-C3-O5", "value_degrees": 123.3}
{"angle": "C3-O5-C6", "value_degrees": 119.2}
{"angle": "O5-C6-O7", "value_degrees": 123.4}
{"angle": "O5-C6-C8", "value_degrees": 110.4}
{"angle": "O7-C6-C8", "value_degrees": 126.2}
{"angle": "C6-C8-C9", "value_degrees": 111.2}
{"angle": "C8-C9-F10", "value_degrees": 108.4}

CCOC(C)=S:

{"bond": "C1-C2", "length_angstrom": 1.507}
{"bond": "C2-O3", "length_angstrom": 1.437}
{"bond": "O3-C4", "length_angstrom": 1.330}
{"bond": "C4-C5", "length_angstrom": 1.498}
{"bond": "C4=S6", "length_angstrom": 1.632}

{"angle": "C1-C2-O3", "value_degrees": 107.1}
{"angle": "C2-O3-C4", "value_degrees": 118.3}
{"angle": "O3-C4-C5", "value_degrees": 109.9}
{"angle": "O3-C4-S6", "value_degrees": 125.4}
{"angle": "C5-C4-S6", "value_degrees": 124.7}

COCCCCCCl:

{"bond": "C1-O2", "length_angstrom": 1.407}
{"bond": "O2-C3", "length_angstrom": 1.412}
{"bond": "C3-C4", "length_angstrom": 1.512}
{"bond": "C4-C5", "length_angstrom": 1.522}
{"bond": "C5-C6", "length_angstrom": 1.520}
{"bond": "C6-C7", "length_angstrom": 1.513}
{"bond": "C7-Cl8", "length_angstrom": 1.792}

{"angle": "C1-O2-C3", "value_degrees": 111.7}
{"angle": "O2-C3-C4", "value_degrees": 108.7}
{"angle": "C3-C4-C5", "value_degrees": 112.6}
{"angle": "C4-C5-C6", "value_degrees": 112.2}
{"angle": "C5-C6-C7", "value_degrees": 113.7}
{"angle": "C6-C7-Cl8", "value_degrees": 111.7}

CC[P@@](CS)C[Si](C)(C)Oc1cc(OC(F)(F)F)c[nH]1:

{"bond": "C1-C2", "length_angstrom": 1.525}
{"bond": "C2-P3", "length_angstrom": 1.841}
{"bond": "P3-C4", "length_angstrom": 1.850}
{"bond": "C4-S5", "length_angstrom": 1.824}
{"bond": "P3-C6", "length_angstrom": 1.840}
{"bond": "C6-Si7", "length_angstrom": 1.862}
{"bond": "Si7-C8", "length_angstrom": 1.855}
{"bond": "Si7-C9", "length_angstrom": 1.855}
{"bond": "Si7-O10", "length_angstrom": 1.669}
{"bond": "O10-C11", "length_angstrom": 1.342}
{"bond": "C11:C12", "length_angstrom": 1.374}
{"bond": "C12:C13", "length_angstrom": 1.422}
{"bond": "C13-O14", "length_angstrom": 1.389}
{"bond": "O14-C15", "length_angstrom": 1.346}
{"bond": "C15-F16", "length_angstrom": 1.333}
{"bond": "C15-F17", "length_angstrom": 1.334}
{"bond": "C15-F18", "length_angstrom": 1.322}
{"bond": "C13:C19", "length_angstrom": 1.365}
{"bond": "C19:N20", "length_angstrom": 1.377}
{"bond": "N20:C11", "length_angstrom": 1.361}

{"angle": "C1-C2-P3", "value_degrees": 112.8}
{"angle": "C2-P3-C4", "value_degrees": 100.3}
{"angle": "C2-P3-C6", "value_degrees": 99.2}
{"angle": "C4-P3-C6", "value_degrees": 101.9}
{"angle": "P3-C4-S5", "value_degrees": 118.4}
{"angle": "P3-C6-Si7", "value_degrees": 117.4}
{"angle": "C6-Si7-C8", "value_degrees": 110.8}
{"angle": "C6-Si7-C9", "value_degrees": 112.1}
{"angle": "C6-Si7-O10", "value_degrees": 102.7}
{"angle": "C8-Si7-C9", "value_degrees": 111.8}
{"angle": "C8-Si7-O10", "value_degrees": 109.3}
{"angle": "C9-Si7-O10", "value_degrees": 109.7}
{"angle": "Si7-O10-C11", "value_degrees": 128.5}
{"angle": "O10-C11-C12", "value_degrees": 133.2}

O=Cc1cncc(NCS[C@@]2(Cl)C[C@]2(O)B(O)O)n1:

{"bond": "O1=C2", "length_angstrom": 1.209}
{"bond": "C2-C3", "length_angstrom": 1.487}
{"bond": "C3:C4", "length_angstrom": 1.382}
{"bond": "C4:N5", "length_angstrom": 1.343}
{"bond": "N5:C6", "length_angstrom": 1.319}
{"bond": "C6:C7", "length_angstrom": 1.413}
{"bond": "C7-N8", "length_angstrom": 1.374}
{"bond": "N8-C9", "length_angstrom": 1.433}
{"bond": "C9-S10", "length_angstrom": 1.828}
{"bond": "S10-C11", "length_angstrom": 1.776}
{"bond": "C11-Cl12", "length_angstrom": 1.757}
{"bond": "C11-C13", "length_angstrom": 1.500}
{"bond": "C13-C14", "length_angstrom": 1.514}
{"bond": "C14-O15", "length_angstrom": 1.407}
{"bond": "C14-B16", "length_angstrom": 1.574}
{"bond": "B16-O17", "length_angstrom": 1.355}
{"bond": "B16-O18", "length_angstrom": 1.356}
{"bond": "C7:N19", "length_angstrom": 1.323}
{"bond": "N19:C3", "length_angstrom": 1.342}
{"bond": "C14-C11", "length_angstrom": 1.526}

{"angle": "O1-C2-C3", "value_degrees": 123.5}
{"angle": "C2-C3-C4", "value_degrees": 122.0}
{"angle": "C2-C3-N19", "value_degrees": 115.2}
{"angle": "C4-C3-N19", "value_degrees": 122.8}
{"angle": "C3-C4-N5", "value_degrees": 120.8}
{"angle": "C4-N5-C6", "value_degrees": 116.8}
{"angle": "N5-C6-C7", "value_degrees": 122.3}
{"angle": "C6-C7-N8", "value_degrees": 120.1}
{"angle": "C6-C7-N19", "value_degrees": 120.9}
{"angle": "N8-C7-N19", "value_degrees": 119.0}
{"angle": "C7-N8-C9", "value_degrees": 122.5}
{"angle": "N8-C9-S10", "value_degrees": 116.8}
{"angle": "C9-S10-C11", "value_degrees": 101.8}
{"angle": "S10-C11-Cl12", "value_degrees": 114.4}

CC(=O)C[C@@H](O)/C=C/C(=O)c1ccc(C#N)cc1:

{"bond": "C1-C2", "length_angstrom": 1.501}
{"bond": "C2=O3", "length_angstrom": 1.216}
{"bond": "C2-C4", "length_angstrom": 1.515}
{"bond": "C4-C5", "length_angstrom": 1.533}
{"bond": "C5-O6", "length_angstrom": 1.407}
{"bond": "C5-C7", "length_angstrom": 1.501}
{"bond": "C7=C8", "length_angstrom": 1.334}
{"bond": "C8-C9", "length_angstrom": 1.483}
{"bond": "C9=O10", "length_angstrom": 1.218}
{"bond": "C9-C11", "length_angstrom": 1.498}
{"bond": "C11:C12", "length_angstrom": 1.397}
{"bond": "C12:C13", "length_angstrom": 1.384}
{"bond": "C13:C14", "length_angstrom": 1.398}
{"bond": "C14-C15", "length_angstrom": 1.435}
{"bond": "C15#N16", "length_angstrom": 1.158}
{"bond": "C14:C17", "length_angstrom": 1.394}
{"bond": "C17:C18", "length_angstrom": 1.388}
{"bond": "C18:C11", "length_angstrom": 1.395}

{"angle": "C1-C2-O3", "value_degrees": 121.7}
{"angle": "C1-C2-C4", "value_degrees": 116.8}
{"angle": "O3-C2-C4", "value_degrees": 121.4}
{"angle": "C2-C4-C5", "value_degrees": 113.6}
{"angle": "C4-C5-O6", "value_degrees": 111.8}
{"angle": "C4-C5-C7", "value_degrees": 110.3}
{"angle": "O6-C5-C7", "value_degrees": 113.5}
{"angle": "C5-C7-C8", "value_degrees": 124.6}
{"angle": "C7-C8-C9", "value_degrees": 120.1}
{"angle": "C8-C9-O10", "value_degrees": 121.7}
{"angle": "C8-C9-C11", "value_degrees": 118.5}
{"angle": "O10-C9-C11", "value_degrees": 119.7}
{"angle": "C9-C11-C12", "value_degrees": 117.9}
{"angle": "C9-C11-C18", "value_degrees": 122.5}